# Reaction enthalpies from bond strengths (computed, gas phase, 298.15 K, bond dissociation enthalpies in kcal/mol, from a machine-learned potential, ±0.5 kcal/mol)

Cc1cc(CN)n[nH]1 + N -> NCc1cc(N)[nH]n1 + C
Broken: C-C in Cc1cc(CN)n[nH]1 110.6, N-H in N 107.2
Formed: C-N in NCc1cc(N)[nH]n1 108.2, C-H in C 104.7
ΔH = 217.8 - 212.9 = 4.9 kcal/mol